Computed heats of reaction (gas phase, 298.15 K, from a machine-learned potential, ±3 kJ/mol):

reaction: type; heat of reaction (kJ/mol)
C#CCC(=O)C=CCO + hydrogen, [H][H] -> C#CCC(=O)CCCO: hydrogenation of the C=C bond; -122
O=Cc1cc(F)cs1 + nitric acid, O[N+](=O)[O-] -> O=Cc1scc(F)c1[N+](=O)[O-] + water, O: nitration of the aromatic ring with nitric acid; -83
CC(C)(C)CC=Cc1cccc(C(=O)O)c1 + nitric acid, O[N+](=O)[O-] -> CC(C)(C)CC=Cc1cccc(C(=O)O)c1[N+](=O)[O-] + water, O: nitration of the aromatic ring with nitric acid; -90
O=C1CCC(S)CC1O + hydrogen cyanide, C#N -> N#CC1(O)CCC(S)CC1O: addition of hydrogen cyanide to the carbonyl group; -55
CC(=O)Nc1ccc2cc(C(C)C)oc2c1 + methane, C -> ethane, CC + CC(C)c1cc2ccc(NC=O)cc2o1: exchange of groups with methane; 37
O=Cc1ccc2cc(Br)oc2c1 + water, O -> OC(O)c1ccc2cc(Br)oc2c1: hydration of the carbonyl group; -13
CN(C)c1cccc(C(=O)O)c1 + nitric acid, O[N+](=O)[O-] -> CN(C)c1cc(C(=O)O)ccc1[N+](=O)[O-] + water, O: nitration of the aromatic ring with nitric acid; -96
CCN1CNCC(N)C1 + chlorine, ClCl -> CCN1CNCC(N)C1Cl + hydrogen chloride, Cl: chlorination of a saturated carbon; -153
CCc1ncc(S(C)(=O)=O)cn1 + nitric acid, O[N+](=O)[O-] -> CCc1ncc(S(C)(=O)=O)c([N+](=O)[O-])n1 + water, O: nitration of the aromatic ring with nitric acid; -95
N#CCNC(=O)OCC(N)=O + chlorine, ClCl -> N#CC(Cl)NC(=O)OCC(N)=O + hydrogen chloride, Cl: chlorination of a saturated carbon; -101
O=C1OC(Br)CC1Cl + hydrogen chloride, Cl -> O=C1OC(Cl)CC1Cl + hydrogen bromide, Br: exchange of bromine for chlorine; 5